Computed conformers (isolated molecules, atoms numbered as in the SMILES, hydrogens last, ±0.4 kJ/mol)

**CC(=O)OC/C=C/CC(F)(F)F**

conformer	shape	energy above the lowest (kJ/mol)
1	C1-C2-O4-C5 179°; C2-O4-C5-C6 -78°; O4-C5-C6-C7 -117°; C6-C7-C8-C9 -122°; C7-C8-C9-F10 62°	0.0
2	C1-C2-O4-C5 -179°; C2-O4-C5-C6 78°; O4-C5-C6-C7 113°; C6-C7-C8-C9 -120°; C7-C8-C9-F10 -58°	0.1
3	C1-C2-O4-C5 -180°; C2-O4-C5-C6 -180°; O4-C5-C6-C7 1°; C6-C7-C8-C9 121°; C7-C8-C9-F10 -61°	1.2
4	C1-C2-O4-C5 -180°; C2-O4-C5-C6 -178°; O4-C5-C6-C7 -121°; C6-C7-C8-C9 120°; C7-C8-C9-F10 178°	1.4
5	C1-C2-O4-C5 -180°; C2-O4-C5-C6 -179°; O4-C5-C6-C7 -124°; C6-C7-C8-C9 -122°; C7-C8-C9-F10 -59°	1.6

**CC(=O)OC/C=C\CC(F)(F)F**

conformer	shape	energy above the lowest (kJ/mol)
1	C1-C2-O4-C5 -177°; C2-O4-C5-C6 83°; O4-C5-C6-C7 -119°; C6-C7-C8-C9 -93°; C7-C8-C9-F10 -57°	0.0
2	C1-C2-O4-C5 175°; C2-O4-C5-C6 -87°; O4-C5-C6-C7 114°; C6-C7-C8-C9 -141°; C7-C8-C9-F10 179°	3.6
3	C1-C2-O4-C5 -177°; C2-O4-C5-C6 71°; O4-C5-C6-C7 60°; C6-C7-C8-C9 -118°; C7-C8-C9-F10 -180°	5.6
4	C1-C2-O4-C5 179°; C2-O4-C5-C6 -177°; O4-C5-C6-C7 -130°; C6-C7-C8-C9 -95°; C7-C8-C9-F10 -177°	7.6
5	C1-C2-O4-C5 -179°; C2-O4-C5-C6 -179°; O4-C5-C6-C7 -124°; C6-C7-C8-C9 121°; C7-C8-C9-F10 57°	8.7

**CC(C)[C@H]1CNS[C@@H]1C(N)=O**

conformer	shape	energy above the lowest (kJ/mol)
1	C1-C2-C4-C5 55°; S7-C8-C9-N10 93°; C8-C9-N10-H24 -11°	0.0
2	C1-C2-C4-C5 172°; S7-C8-C9-N10 93°; C8-C9-N10-H24 -168°	4.3
3	C1-C2-C4-C5 176°; S7-C8-C9-N10 67°; C8-C9-N10-H24 -11°	11.0
4	C1-C2-C4-C5 -54°; S7-C8-C9-N10 73°; C8-C9-N10-H24 -169°	11.3

**CP(C)[P@H]Cc1ccc(N)cc1**

conformer	shape	energy above the lowest (kJ/mol)
1	C1-P2-P4-C5 -171°; P2-P4-C5-C6 -49°; P4-C5-C6-C7 97°; C8-C9-N10-H24 27°	0.0
2	C1-P2-P4-C5 -99°; P2-P4-C5-C6 64°; P4-C5-C6-C7 72°; C8-C9-N10-H24 156°	0.6
3	C1-P2-P4-C5 25°; P2-P4-C5-C6 75°; P4-C5-C6-C7 54°; C8-C9-N10-H24 156°	6.0
4	C1-P2-P4-C5 72°; P2-P4-C5-C6 -168°; P4-C5-C6-C7 -82°; C8-C9-N10-H24 156°	7.7
5	C1-P2-P4-C5 172°; P2-P4-C5-C6 -168°; P4-C5-C6-C7 -86°; C8-C9-N10-H24 27°	8.1

**C[C@](/C=N\O)(CS)c1nncc(C(F)(F)F)c1F**

conformer	shape	energy above the lowest (kJ/mol)
1	C1-C2-C3-N4 167°; C3-N4-O5-H23 -180°; C1-C2-C6-S7 -47°; C2-C6-S7-H26 -74°; C1-C2-C8-N9 113°	0.0
2	C1-C2-C3-N4 168°; C3-N4-O5-H23 -180°; C1-C2-C6-S7 65°; C2-C6-S7-H26 -84°; C1-C2-C8-N9 105°	0.9
3	C1-C2-C3-N4 72°; C3-N4-O5-H23 -180°; C1-C2-C6-S7 61°; C2-C6-S7-H26 -72°; C1-C2-C8-N9 15°	1.7
4	C1-C2-C3-N4 70°; C3-N4-O5-H23 177°; C1-C2-C6-S7 -68°; C2-C6-S7-H26 74°; C1-C2-C8-N9 -179°	4.8
5	C1-C2-C3-N4 74°; C3-N4-O5-H23 -179°; C1-C2-C6-S7 60°; C2-C6-S7-H26 91°; C1-C2-C8-N9 15°	5.0

**CC[C@H]1COC(=O)[C@H]1NC(C)=O**

conformer	shape	energy above the lowest (kJ/mol)
1	C1-C2-C3-C4 71°; C6-C8-N9-C10 -173°; C8-N9-C10-C11 172°	0.0
2	C1-C2-C3-C4 73°; C6-C8-N9-C10 -172°; C8-N9-C10-C11 171°	0.6
3	C1-C2-C3-C4 -53°; C6-C8-N9-C10 -171°; C8-N9-C10-C11 172°	1.6
4	C1-C2-C3-C4 162°; C6-C8-N9-C10 -163°; C8-N9-C10-C11 170°	5.5
5	C1-C2-C3-C4 171°; C6-C8-N9-C10 47°; C8-N9-C10-C11 -170°	12.1